Electron affinities of radicals, computed (gas phase, 298.15 K, ±2 kJ/mol)

radical: anion, electron affinity (kJ/mol)
CC[CH]C(=O)c1cccc(C(N)=O)c1: CC[CH-]C(=O)c1cccc(C(N)=O)c1, 218
CCCC(=O)c1cccc(C([NH])=O)c1: CCCC(=O)c1cccc(C([NH-])=O)c1, 319
CC[CH]C(=O)c1cccc(CC)c1: CC[CH-]C(=O)c1cccc(CC)c1, 189
CC[CH]C(=O)c1cccc(CN)c1: CC[CH-]C(=O)c1cccc(CN)c1, 198
CCCC(=O)c1cccc(C[NH])c1: CCCC(=O)c1cccc(C[NH-])c1, 122